Computed bond dissociation enthalpy by substituent (isolated molecules, 298.15 K, from a machine-learned potential, ±0.6 kcal/mol):

| substituent | molecule | product | bond dissociation enthalpy (kcal/mol) |
| --- | --- | --- | --- |
| amino | Cc1cccc2ccc(N)cc12 | Cc1[c]ccc2ccc(N)cc12 + [H] | 112.4 |
| methoxy | COc1ccc2cccc(C)c2c1 | COc1ccc2cc[c]c(C)c2c1 + [H] | 112.5 |
| benzyl | Cc1cccc2ccc(Cc3ccccc3)cc12 | Cc1[c]ccc2ccc(Cc3ccccc3)cc12 + [H] | 112.5 |
| tert-butyl | Cc1cccc2ccc(C(C)(C)C)cc12 | Cc1[c]ccc2ccc(C(C)(C)C)cc12 + [H] | 112.5 |
| isopropyl | Cc1cccc2ccc(C(C)C)cc12 | Cc1[c]ccc2ccc(C(C)C)cc12 + [H] | 112.5 |
| aminomethyl | Cc1cccc2ccc(CN)cc12 | Cc1[c]ccc2ccc(CN)cc12 + [H] | 112.6 |
| phenyl | Cc1cccc2ccc(-c3ccccc3)cc12 | Cc1[c]ccc2ccc(-c3ccccc3)cc12 + [H] | 112.6 |
| mercapto | Cc1cccc2ccc(S)cc12 | Cc1[c]ccc2ccc(S)cc12 + [H] | 112.6 |
| H | Cc1cccc2ccccc12 | Cc1[c]ccc2ccccc12 + [H] | 112.6 |
| acetoxy | CC(=O)Oc1ccc2cccc(C)c2c1 | CC(=O)Oc1ccc2cc[c]c(C)c2c1 + [H] | 112.7 |
| chloro | Cc1cccc2ccc(Cl)cc12 | Cc1[c]ccc2ccc(Cl)cc12 + [H] | 112.7 |
| ethynyl | C#Cc1ccc2cccc(C)c2c1 | C#Cc1ccc2cc[c]c(C)c2c1 + [H] | 112.7 |
| bromo | Cc1cccc2ccc(Br)cc12 | Cc1[c]ccc2ccc(Br)cc12 + [H] | 112.7 |
| carbamoyl | Cc1cccc2ccc(C(N)=O)cc12 | Cc1[c]ccc2ccc(C(N)=O)cc12 + [H] | 112.8 |
| methoxycarbonyl | COC(=O)c1ccc2cccc(C)c2c1 | COC(=O)c1ccc2cc[c]c(C)c2c1 + [H] | 112.8 |
| formyl | Cc1cccc2ccc(C=O)cc12 | Cc1[c]ccc2ccc(C=O)cc12 + [H] | 112.8 |
| trifluoromethyl | Cc1cccc2ccc(C(F)(F)F)cc12 | Cc1[c]ccc2ccc(C(F)(F)F)cc12 + [H] | 112.9 |
| cyano | Cc1cccc2ccc(C#N)cc12 | Cc1[c]ccc2ccc(C#N)cc12 + [H] | 112.9 |
| methylsulfonyl | Cc1cccc2ccc(S(C)(=O)=O)cc12 | Cc1[c]ccc2ccc(S(C)(=O)=O)cc12 + [H] | 112.9 |
| nitro | Cc1cccc2ccc([N+](=O)[O-])cc12 | Cc1[c]ccc2ccc([N+](=O)[O-])cc12 + [H] | 113.0 |

| substituent | molecule | product | bond dissociation enthalpy (kcal/mol) |
| --- | --- | --- | --- |
| isopropyl | CC(C)c1ccnc(Cl)n1 | CC(C)c1c[c]nc(Cl)n1 + [H] | 107.4 |
| H | Clc1ncccn1 | Clc1n[c]ccn1 + [H] | 107.5 |
| vinyl | C=Cc1ccnc(Cl)n1 | C=Cc1c[c]nc(Cl)n1 + [H] | 107.7 |
| phenyl | Clc1nccc(-c2ccccc2)n1 | Clc1n[c]cc(-c2ccccc2)n1 + [H] | 107.7 |
| ethynyl | C#Cc1ccnc(Cl)n1 | C#Cc1c[c]nc(Cl)n1 + [H] | 108.0 |
| mercapto | Sc1ccnc(Cl)n1 | Sc1c[c]nc(Cl)n1 + [H] | 108.1 |
| methoxycarbonyl | COC(=O)c1ccnc(Cl)n1 | COC(=O)c1c[c]nc(Cl)n1 + [H] | 108.1 |
| bromo | Clc1nccc(Br)n1 | Clc1n[c]cc(Br)n1 + [H] | 108.1 |
| amino | Nc1ccnc(Cl)n1 | Nc1c[c]nc(Cl)n1 + [H] | 108.2 |
| methylthio | CSc1ccnc(Cl)n1 | CSc1c[c]nc(Cl)n1 + [H] | 108.2 |
| trifluoromethyl | FC(F)(F)c1ccnc(Cl)n1 | FC(F)(F)c1c[c]nc(Cl)n1 + [H] | 108.2 |
| carbamoyl | NC(=O)c1ccnc(Cl)n1 | NC(=O)c1c[c]nc(Cl)n1 + [H] | 108.3 |
| chloro | Clc1ccnc(Cl)n1 | Clc1c[c]nc(Cl)n1 + [H] | 108.4 |
| cyano | N#Cc1ccnc(Cl)n1 | N#Cc1c[c]nc(Cl)n1 + [H] | 108.4 |
| acetamido | CC(=O)Nc1ccnc(Cl)n1 | CC(=O)Nc1c[c]nc(Cl)n1 + [H] | 108.4 |
| acetoxy | CC(=O)Oc1ccnc(Cl)n1 | CC(=O)Oc1c[c]nc(Cl)n1 + [H] | 108.7 |
| methoxy | COc1ccnc(Cl)n1 | COc1c[c]nc(Cl)n1 + [H] | 108.8 |
| hydroxy | Oc1ccnc(Cl)n1 | Oc1c[c]nc(Cl)n1 + [H] | 108.8 |
| fluoro | Fc1ccnc(Cl)n1 | Fc1c[c]nc(Cl)n1 + [H] | 109.0 |
| nitro | O=[N+]([O-])c1ccnc(Cl)n1 | O=[N+]([O-])c1c[c]nc(Cl)n1 + [H] | 109.0 |

| substituent | molecule | product | bond dissociation enthalpy (kcal/mol) |
| --- | --- | --- | --- |
| H | Clc1ccc(C2C=CC2)cc1 | Clc1ccc(C2[CH]C=C2)cc1 + [H] | 90.8 |
| hydroxymethyl | OCC1=CC(c2ccc(Cl)cc2)C1 | OCC1=CC(c2ccc(Cl)cc2)[CH]1 + [H] | 91.8 |
| dimethylamino | CN(C)C1=CC(c2ccc(Cl)cc2)C1 | CN(C)C1=CC(c2ccc(Cl)cc2)[CH]1 + [H] | 91.9 |
| phenyl | Clc1ccc(C2C=C(c3ccccc3)C2)cc1 | Clc1ccc(C2[CH]C(c3ccccc3)=C2)cc1 + [H] | 92.0 |
| fluoromethyl | FCC1=CC(c2ccc(Cl)cc2)C1 | FCC1=CC(c2ccc(Cl)cc2)[CH]1 + [H] | 92.0 |
| dimethylphosphino | CP(C)C1=CC(c2ccc(Cl)cc2)C1 | CP(C)C1=CC(c2ccc(Cl)cc2)[CH]1 + [H] | 92.1 |
| acetoxy | CC(=O)OC1=CC(c2ccc(Cl)cc2)C1 | CC(=O)OC1=CC(c2ccc(Cl)cc2)[CH]1 + [H] | 92.2 |
| 2-thienyl | Clc1ccc(C2C=C(c3cccs3)C2)cc1 | Clc1ccc(C2[CH]C(c3cccs3)=C2)cc1 + [H] | 92.5 |
| methoxycarbonyl | COC(=O)C1=CC(c2ccc(Cl)cc2)C1 | COC(=O)C1=CC(c2ccc(Cl)cc2)[CH]1 + [H] | 92.6 |
| 2-furyl | Clc1ccc(C2C=C(c3ccco3)C2)cc1 | Clc1ccc(C2[CH]C(c3ccco3)=C2)cc1 + [H] | 92.6 |
| difluoromethyl | FC(F)C1=CC(c2ccc(Cl)cc2)C1 | FC(F)C1=CC(c2ccc(Cl)cc2)[CH]1 + [H] | 92.9 |
| methylsulfonyl | CS(=O)(=O)C1=CC(c2ccc(Cl)cc2)C1 | CS(=O)(=O)C1=CC(c2ccc(Cl)cc2)[CH]1 + [H] | 93.3 |